# Reaction enthalpies from bond strengths, computed (isolated molecules, 298.15 K, bond dissociation enthalpies in kJ/mol, machine-learned potential, ±1.8 kJ/mol)

O=C(CBr)NCF + [H][H] -> CBr + O=CNCF: ΔH -18.4 kJ/mol
  broken: C-C in O=C(CBr)NCF 362.4, H-H in [H][H] 435.4
  formed: C-H in CBr 420.9, C-H in O=CNCF 395.3